**Calculated conformers of N#C[C@H]1CC[C@@H]1C1CC1 (isolated molecules, atoms numbered as in the SMILES, hydrogens last, ±0.4 kJ/mol)**

| conformer | shape | ΔE (kJ/mol) |
| --- | --- | --- |
| 1 | C5-C6-C7-C8 165° | 0.0 |
| 2 | C5-C6-C7-C8 -69° | 3.1 |
| 3 | C5-C6-C7-C8 166° | 7.1 |
| 4 | C5-C6-C7-C8 49° | 8.7 |
| 5 | C5-C6-C7-C8 -77° | 10.8 |